Electron affinities of radicals, calculated (isolated molecules, 298.15 K, from a machine-learned potential, ±0.02 eV):

radical: anion | electron affinity (eV)
CSc1ncc([NH])cn1: CSc1ncc([NH-])cn1 | 2.085
Cc1cnc(C[NH])nc1: Cc1cnc(C[NH-])nc1 | 0.948
Cc1cnc(C[O])nc1: Cc1cnc(C[O-])nc1 | 1.990
Cc1cnc([O])nc1: Cc1cnc([O-])nc1 | 3.036